Conformers (calculated, isolated molecules, atoms numbered as in the SMILES, hydrogens last, machine-learned potential, ±0.004 eV)

**CNc1nnnc([N+](=O)[O-])c1N(O)[Si](C)(C)C**

conformer  shape                                                                                                                                 energy above the lowest (eV)
1          C1-N2-C3-N4 -5°; N6-C7-N8-O9 109°; C7-C11-N12-O13 131°; C11-N12-O13-H22 -94°; C11-N12-Si14-C15 153°; hydrogen bond N2-H···O13 2.11 Å  0.000
2          C1-N2-C3-N4 10°; N6-C7-N8-O9 141°; C7-C11-N12-O13 -38°; C11-N12-O13-H22 80°; C11-N12-Si14-C15 126°; hydrogen bond O13-H···O9 1.90 Å   0.015

**CNc1nnncc1CO**

conformer  shape                                                                                    energy above the lowest (eV)
1          C1-N2-C3-N4 5°; C7-C8-C9-O10 -128°; C8-C9-O10-H18 63°; hydrogen bond N2-H···O10 2.16 Å   0.000
2          C1-N2-C3-N4 7°; C7-C8-C9-O10 -129°; C8-C9-O10-H18 180°; hydrogen bond N2-H···O10 2.11 Å  0.042
3          C1-N2-C3-N4 7°; C7-C8-C9-O10 6°; C8-C9-O10-H18 69°                                       0.145
4          C1-N2-C3-N4 8°; C7-C8-C9-O10 -1°; C8-C9-O10-H18 178°                                     0.150
5          C1-N2-C3-N4 -10°; C7-C8-C9-O10 -110°; C8-C9-O10-H18 -46°                                 0.158

**CNc1nnncc1SC**

conformer  shape                                  energy above the lowest (eV)
1          C1-N2-C3-N4 -9°; C7-C8-S9-C10 -106°    0.000
2          C1-N2-C3-N4 6°; C7-C8-S9-C10 -55°      0.037
3          C1-N2-C3-N4 -143°; C7-C8-S9-C10 -118°  0.196

**CNc1nnnn1[P@@](C)CC(C)(C)C**

conformer  shape                                                                        energy above the lowest (eV)
1          C1-N2-C3-N4 -16°; N6-N7-P8-C9 -57°; N7-P8-C10-C11 85°; P8-C10-C11-C12 -56°   0.000
2          C1-N2-C3-N4 16°; N6-N7-P8-C9 -46°; N7-P8-C10-C11 161°; P8-C10-C11-C12 176°   0.074
3          C1-N2-C3-N4 128°; N6-N7-P8-C9 -52°; N7-P8-C10-C11 85°; P8-C10-C11-C12 -176°  0.126